Heats of reaction (calculated, gas phase, 298.15 K, machine-learned potential, ±0.04 eV)

reaction	type	heat of reaction (eV)
CC(CCF)OC(=O)Cc1ccncc1 + O[N+](=O)[O-] = CC(CCF)OC(=O)Cc1ccncc1[N+](=O)[O-] + O	nitration of the aromatic ring with nitric acid	-1.217
CC(CCF)OC(=O)Cc1ccncc1 + ClCl = CC(CCF)OC(=O)Cc1ccncc1Cl + Cl	chlorination of the aromatic ring	-1.299
CC(CCF)OC(=O)Cc1ccncc1 + ClCl = CC(OC(=O)Cc1ccncc1)C(Cl)CF + Cl	chlorination of a saturated carbon	-1.260
CC(CCF)OC(=O)Cc1ccncc1 + ClCl = O=C(Cc1ccncc1)OC(CCl)CCF + Cl	chlorination of a saturated carbon	-1.212
CC(CCF)OC(=O)Cc1ccncc1 + O = CC(O)CCF + O=C(O)Cc1ccncc1	hydrolysis of the C(=O)-O bond	0.168
CC(CCF)OC(=O)Cc1ccncc1 + ClCl = CC(CCF)OC(=O)Cc1ccnc(Cl)c1 + Cl	chlorination of the aromatic ring	-1.367
CC(CCF)OC(=O)Cc1ccncc1 + C = CCC(C)OC(=O)Cc1ccncc1 + CF	exchange of groups with methane	0.204
CC(CCF)OC(=O)Cc1ccncc1 + C = CC(CCF)OC=O + CCc1ccncc1	exchange of groups with methane	0.334